# Tautomeric equilibria (calculated, gas phase, 298.15 K, from a machine-learned potential, ±0.016 eV)

tautomer A     tautomer B     ΔH (A to B) (eV)  ΔG (A to B) (eV)
C#CCC(=O)CC=C  C#CC=C(O)C=CC  -0.144            -0.117
C#CCC(=O)CC=C  C#CCC(O)=CC=C  0.227             0.252
C#CCC(=O)CC=C  C#CCC(=O)C=CC  -0.176            -0.171
C#CCC(=O)CC=C  C#CC=C(O)CC=C  0.106             0.125
CCNC(=O)C(N)N  CCN=C(O)C(N)N  0.575             0.594
CCNC(=O)C(N)N  CCNC(O)C(=N)N  0.511             0.527
CCNC(=O)C(N)N  CCNC(O)=C(N)N  1.110             1.113
C=C(C)CC(=C)O  C=C(C)C=C(C)O  -0.183            -0.180
C=C(C)CC(=C)O  C=C(C)CC(C)=O  -0.474            -0.508
C=C(C)CC(=C)O  CC(=O)C=C(C)C  -0.589            -0.640
C=C(C)CC(=C)O  C=C(O)C=C(C)C  -0.062            -0.078